Computed geometry (isolated molecules, Å, at the energy minimum)

COC/C=C\C=N\c1ccc(OC)cc1, C12H15NO2

Rotational constants (GHz): 1.655, 0.195, 0.180

30
C12H15NO2
C -1.408 3.399 3.171
O -0.784 2.747 4.256
C -0.010 1.640 3.835
C 1.239 2.073 3.128
C 1.659 1.697 1.910
C 0.961 0.787 1.017
N 1.471 0.494 -0.121
C 0.742 -0.350 -0.982
C 1.456 -1.234 -1.782
C 0.806 -2.111 -2.646
C -0.583 -2.080 -2.739
O -1.319 -2.881 -3.555
C -0.608 -3.806 -4.353
C -1.308 -1.167 -1.971
C -0.653 -0.314 -1.101
H -0.677 3.813 2.472
H -2.005 4.205 3.585
H -2.061 2.710 2.626
H -0.618 0.972 3.219
H 0.256 1.105 4.747
H 1.848 2.774 3.688
H 2.593 2.082 1.522
H 0.010 0.359 1.338
H 2.535 -1.239 -1.712
H 1.390 -2.797 -3.240
H -1.356 -4.353 -4.916
H 0.066 -3.295 -5.044
H -0.036 -4.502 -3.737
H -2.382 -1.136 -2.081
H -1.224 0.409 -0.533

COC/N=C\C=C/C1CCC1, C9H15NO

Rotational constants (GHz): 4.492, 0.323, 0.319

26
C9H15NO
C -0.671 1.481 -4.806
O -1.221 2.215 -3.730
C -0.621 1.891 -2.511
N -0.909 0.522 -2.138
C -0.545 0.105 -0.986
C 0.164 0.865 0.043
C 0.504 0.384 1.252
C 0.248 -0.968 1.808
C 1.444 -1.732 2.434
C 0.489 -2.242 3.534
C -0.442 -1.059 3.196
H 0.401 1.685 -4.903
H -1.181 1.809 -5.706
H -0.819 0.410 -4.666
H -1.032 2.595 -1.786
H 0.467 2.034 -2.579
H -0.794 -0.927 -0.756
H 0.434 1.886 -0.189
H 1.029 1.055 1.925
H -0.269 -1.615 1.102
H 1.959 -2.459 1.810
H 2.172 -1.029 2.840
H 0.038 -3.192 3.255
H 0.873 -2.314 4.548
H -1.518 -1.216 3.212
H -0.199 -0.183 3.797

COC/N=C\C=C\C1CCC1, C9H15NO

Rotational constants (GHz): 4.406, 0.304, 0.303

26
C9H15NO
C -4.763 -1.957 -0.762
O -3.571 -2.697 -0.601
C -2.477 -1.877 -0.318
N -2.169 -1.013 -1.440
C -1.116 -0.294 -1.386
C -0.139 -0.210 -0.303
C 0.916 0.614 -0.382
C 1.952 0.784 0.663
C 3.445 0.678 0.253
C 3.755 1.821 1.242
C 2.266 2.218 1.165
H -5.554 -2.671 -0.971
H -5.004 -1.409 0.155
H -4.676 -1.250 -1.588
H -2.689 -1.262 0.569
H -1.650 -2.554 -0.099
H -0.915 0.342 -2.247
H -0.275 -0.820 0.581
H 1.033 1.221 -1.278
H 1.750 0.128 1.511
H 3.579 1.001 -0.779
H 3.936 -0.282 0.394
H 4.496 2.560 0.951
H 4.008 1.431 2.226
H 1.766 2.552 2.071
H 2.093 2.945 0.371

COC/N=C/C=C/N, C5H10N2O

Rotational constants (GHz): 5.434, 0.794, 0.723

18
C5H10N2O
C 2.142 1.428 -1.161
O 2.393 0.108 -0.725
C 2.252 -0.034 0.670
N 0.911 -0.195 1.184
C -0.034 -0.407 0.352
C -1.399 -0.604 0.784
C -2.379 -0.821 -0.110
N -3.696 -1.099 0.189
H 1.122 1.747 -0.933
H 2.289 1.444 -2.237
H 2.839 2.129 -0.694
H 2.821 -0.920 0.947
H 2.693 0.832 1.174
H 0.155 -0.452 -0.724
H -1.599 -0.577 1.848
H -2.143 -0.846 -1.167
H -3.996 -0.869 1.120
H -4.371 -0.864 -0.516

COC/N=C/C=C\N, C5H10N2O

Rotational constants (GHz): 4.139, 1.043, 0.978

18
C5H10N2O
C 1.092 0.237 -2.417
O 1.089 1.462 -1.714
C -0.052 1.608 -0.914
N -0.075 0.648 0.166
C -1.138 -0.075 0.273
C -1.326 -1.069 1.291
C -0.391 -1.344 2.243
N 0.809 -0.741 2.333
H 1.970 0.238 -3.055
H 1.137 -0.614 -1.736
H 0.195 0.143 -3.039
H 0.009 2.612 -0.498
H -0.959 1.523 -1.535
H -1.960 0.058 -0.439
H -2.249 -1.625 1.302
H -0.593 -2.102 2.988
H 1.429 -0.951 3.088
H 1.011 -0.008 1.662